## Dissociation curves, computed (isolated molecules, molecules kept rigid in the shapes that they have in contact, zero with the same shapes far apart, ±0.4 kJ/mol)

### CC[C@@H](O)OC and hydrogen fluoride (F), O···H

| distance (Å) | interaction energy (kJ/mol) |
| --- | --- |
| 1.25 | -3 |
| 1.45 | -39 |
| 1.65 | -46 |
| 1.85 | -43 |
| 2.05 | -36 |
| 2.35 | -25 |
| 2.65 | -17 |
| 3.15 | -8 |
| 3.65 | -4 |
| 4.65 | -1 |
| 5.65 | 0 |
| 7.65 | 0 |

### chloromethane (CCl) and sulfur dioxide (O=S=O), Cl···S

| distance (Å) | interaction energy (kJ/mol) |
| --- | --- |
| 2.87 | -6 |
| 3.07 | -14 |
| 3.27 | -15 |
| 3.47 | -15 |
| 3.67 | -13 |
| 3.97 | -10 |
| 4.27 | -7 |
| 4.77 | -4 |
| 5.27 | -3 |
| 6.27 | -1 |
| 7.27 | -1 |
| 9.27 | 0 |

### hydrogen fluoride (F) and carbon dioxide (O=C=O), H···O

| distance (Å) | interaction energy (kJ/mol) |
| --- | --- |
| 1.56 | 0 |
| 1.76 | -10 |
| 1.96 | -12 |
| 2.16 | -11 |
| 2.36 | -10 |
| 2.66 | -7 |
| 2.96 | -5 |
| 3.46 | -3 |
| 3.96 | -2 |
| 4.96 | -1 |
| 5.96 | 0 |
| 7.96 | 0 |

### FCCOCBr and dimethyl ether (COC), Br···C

| distance (Å) | interaction energy (kJ/mol) |
| --- | --- |
| 3.47 | -12 |
| 3.67 | -19 |
| 3.87 | -21 |
| 4.07 | -20 |
| 4.27 | -17 |
| 4.57 | -14 |
| 4.87 | -10 |
| 5.37 | -6 |
| 5.87 | -4 |
| 6.87 | -2 |
| 7.87 | -1 |
| 9.87 | 0 |

### NC/C=C/O and acetonitrile (CC#N), N···C

| distance (Å) | interaction energy (kJ/mol) |
| --- | --- |
| 2.76 | -12 |
| 2.96 | -20 |
| 3.16 | -22 |
| 3.36 | -21 |
| 3.56 | -19 |
| 3.86 | -15 |
| 4.16 | -12 |
| 4.66 | -8 |
| 5.16 | -5 |
| 6.16 | -3 |
| 7.16 | -2 |
| 9.16 | -1 |

### [SiH3]OCC1CC1 and dimethylamine (CNC), C···N

| distance (Å) | interaction energy (kJ/mol) |
| --- | --- |
| 3.05 | -8 |
| 3.25 | -15 |
| 3.45 | -17 |
| 3.65 | -16 |
| 3.85 | -14 |
| 4.15 | -11 |
| 4.45 | -8 |
| 4.95 | -5 |
| 5.45 | -3 |
| 6.45 | -1 |
| 7.45 | 0 |
| 9.45 | 0 |